Computed electron affinities of radicals (gas phase, 298.15 K, from a machine-learned potential, ±0.02 eV):

| radical | anion | electron affinity (eV) |
| --- | --- | --- |
| [O]C1CN(Br)CCO1 | [O-]C1CN(Br)CCO1 | 2.725 |
| CC(C)C1=Nc2ccc(C(C)C)cc2[N]1 | CC(C)c1ccc2nc(C(C)C)[n-]c2c1 | 3.058 |